## Conformers (calculated, isolated molecules, atoms numbered as in the SMILES, hydrogens last, machine-learned potential, ±0.4 kJ/mol)

### COP(=O)(OC)OC/C=C/CC=O

conformer	shape	energy above the lowest (kJ/mol)
1	C1-O2-P3-O4 -55°; O2-P3-O5-C6 -172°; O2-P3-O7-C8 125°; P3-O7-C8-C9 102°; O7-C8-C9-C10 -106°	0.0
2	C1-O2-P3-O4 -44°; O2-P3-O5-C6 -171°; O2-P3-O7-C8 87°; P3-O7-C8-C9 165°; O7-C8-C9-C10 0°	2.6
3	C1-O2-P3-O4 44°; O2-P3-O5-C6 171°; O2-P3-O7-C8 -85°; P3-O7-C8-C9 -172°; O7-C8-C9-C10 123°	3.3
4	C1-O2-P3-O4 -39°; O2-P3-O5-C6 55°; O2-P3-O7-C8 73°; P3-O7-C8-C9 167°; O7-C8-C9-C10 123°	5.2
5	C1-O2-P3-O4 42°; O2-P3-O5-C6 -74°; O2-P3-O7-C8 -54°; P3-O7-C8-C9 144°; O7-C8-C9-C10 -123°	5.9

### C[C@H]1C[C@H]1C1CCC1

conformer	shape	energy above the lowest (kJ/mol)
1	C3-C4-C5-C6 158°	0.0
2	C3-C4-C5-C6 -103°	4.2
3	C3-C4-C5-C6 -90°	5.1
4	C3-C4-C5-C6 -95°	10.4
5	C3-C4-C5-C6 18°	13.6

### C[C@H]1C[C@@H]1C1CCC1

conformer	shape	energy above the lowest (kJ/mol)
1	C3-C4-C5-C6 -162°	0.0
2	C3-C4-C5-C6 -34°	2.0
3	C3-C4-C5-C6 -151°	5.5
4	C3-C4-C5-C6 -21°	5.7

### Oc1nncs1

conformer	shape	energy above the lowest (kJ/mol)
1	H7-O1-C2-N3 0°	0.0
2	H7-O1-C2-N3 -180°	18.9

### C=C(CO/C=C/F)c1ccco1

conformer	shape	energy above the lowest (kJ/mol)
1	C1-C2-C3-O4 -117°; C2-C3-O4-C5 -178°; C3-O4-C5-C6 0°; C1-C2-C8-C9 180°	0.0
2	C1-C2-C3-O4 -123°; C2-C3-O4-C5 64°; C3-O4-C5-C6 -139°; C1-C2-C8-C9 178°	1.1
3	C1-C2-C3-O4 134°; C2-C3-O4-C5 -73°; C3-O4-C5-C6 3°; C1-C2-C8-C9 177°	1.2
4	C1-C2-C3-O4 11°; C2-C3-O4-C5 81°; C3-O4-C5-C6 -9°; C1-C2-C8-C9 -179°	2.7

### C=C(CO/C=C\F)c1ccco1

conformer	shape	energy above the lowest (kJ/mol)
1	C1-C2-C3-O4 -124°; C2-C3-O4-C5 64°; C3-O4-C5-C6 -171°; C1-C2-C8-C9 176°	0.0
2	C1-C2-C3-O4 -126°; C2-C3-O4-C5 63°; C3-O4-C5-C6 -161°; C1-C2-C8-C9 176°	0.0
3	C1-C2-C3-O4 -124°; C2-C3-O4-C5 63°; C3-O4-C5-C6 169°; C1-C2-C8-C9 177°	0.2
4	C1-C2-C3-O4 124°; C2-C3-O4-C5 -62°; C3-O4-C5-C6 -32°; C1-C2-C8-C9 -179°	2.2
5	C1-C2-C3-O4 0°; C2-C3-O4-C5 -180°; C3-O4-C5-C6 -1°; C1-C2-C8-C9 -180°	3.8